Bond dissociation enthalpy by substituent, computed (gas phase, 298.15 K, ±2 kJ/mol):

substituent: molecule; product; bond dissociation enthalpy (kJ/mol)
isopropyl: CC(C)C(C)O[N+](=O)[O-]; C[CH]C(C)C + [O][N+](=O)[O-]; 354
2-furyl: CC(O[N+](=O)[O-])c1ccco1; C[CH]c1ccco1 + [O][N+](=O)[O-]; 284
4-methylphenyl: Cc1ccc(C(C)O[N+](=O)[O-])cc1; C[CH]c1ccc(C)cc1 + [O][N+](=O)[O-]; 303
dihydroxyboryl: CC(O[N+](=O)[O-])B(O)O; C[CH]B(O)O + [O][N+](=O)[O-]; 317
2-oxopropyl: CC(=O)CC(C)O[N+](=O)[O-]; C[CH]CC(C)=O + [O][N+](=O)[O-]; 352
ethyl: CCC(C)O[N+](=O)[O-]; C[CH]CC + [O][N+](=O)[O-]; 355
chloromethyl: CC(CCl)O[N+](=O)[O-]; C[CH]CCl + [O][N+](=O)[O-]; 339
2-thienyl: CC(O[N+](=O)[O-])c1cccs1; C[CH]c1cccs1 + [O][N+](=O)[O-]; 286
hydroxy: CC(O)O[N+](=O)[O-]; C[CH]O + [O][N+](=O)[O-]; 367
propynyl: CC#CC(C)O[N+](=O)[O-]; CC#C[CH]C + [O][N+](=O)[O-]; 295
silyl: CC([SiH3])O[N+](=O)[O-]; C[CH][SiH3] + [O][N+](=O)[O-]; 325
methoxy: COC(C)O[N+](=O)[O-]; C[CH]OC + [O][N+](=O)[O-]; 352
benzyl: CC(Cc1ccccc1)O[N+](=O)[O-]; C[CH]Cc1ccccc1 + [O][N+](=O)[O-]; 357
allyl: C=CCC(C)O[N+](=O)[O-]; C=CC[CH]C + [O][N+](=O)[O-]; 354
dimethylphosphino: CC(O[N+](=O)[O-])P(C)C; C[CH]P(C)C + [O][N+](=O)[O-]; 330
ethynyl: C#CC(C)O[N+](=O)[O-]; C#C[CH]C + [O][N+](=O)[O-]; 290
nitro: CC(O[N+](=O)[O-])[N+](=O)[O-]; C[CH][N+](=O)[O-] + [O][N+](=O)[O-]; 323
4-pyridyl: CC(O[N+](=O)[O-])c1ccncc1; C[CH]c1ccncc1 + [O][N+](=O)[O-]; 300
4-chlorophenyl: CC(O[N+](=O)[O-])c1ccc(Cl)cc1; C[CH]c1ccc(Cl)cc1 + [O][N+](=O)[O-]; 299
acetoxy: CC(=O)OC(C)O[N+](=O)[O-]; C[CH]OC(C)=O + [O][N+](=O)[O-]; 354

aminomethyl: CCC(CCN)OC(C)=O; [CH2]C(=O)OC(CC)CCN + [H]; 412
H: CCC(C)OC(C)=O; [CH2]C(=O)OC(C)CC + [H]; 412
4-pyridyl: CCC(Cc1ccncc1)OC(C)=O; [CH2]C(=O)OC(CC)Cc1ccncc1 + [H]; 412
vinyl: C=CCC(CC)OC(C)=O; [CH2]C(=O)OC(CC)CC=C + [H]; 413
propargyl: C#CCCC(CC)OC(C)=O; C#CCCC(CC)OC([CH2])=O + [H]; 412
hydroxymethyl: CCC(CCO)OC(C)=O; [CH2]C(=O)OC(CC)CCO + [H]; 416
4-(trifluoromethyl)phenyl: CCC(Cc1ccc(C(F)(F)F)cc1)OC(C)=O; [CH2]C(=O)OC(CC)Cc1ccc(C(F)(F)F)cc1 + [H]; 415
methoxy: CCC(COC)OC(C)=O; [CH2]C(=O)OC(CC)COC + [H]; 413

formyl: O=CNC(=S)NC=O; [NH]C=O + O=CN[C]=S; 415
methylsulfonyl: CS(=O)(=O)NC(=S)NC=O; CS(=O)(=O)N[C]=S + [NH]C=O; 410
2-hydroxyethyl: O=CNC(=S)NCCO; [NH]C=O + OCCN[C]=S; 421
H: NC(=S)NC=O; N[C]=S + [NH]C=O; 425
fluoromethyl: O=CNC(=S)NCF; [NH]C=O + FCN[C]=S; 423
2-furyl: O=CNC(=S)Nc1ccco1; [NH]C=O + S=[C]Nc1ccco1; 419